Computed reaction enthalpies from bond strengths (gas phase, 298.15 K, bond dissociation enthalpies in kJ/mol, machine-learned potential, ±2 kJ/mol)

FC(F)(F)c1cccnc1S + N → NF + FC(F)c1cccnc1S
Broken: F-C in FC(F)(F)c1cccnc1S 495.9, N-H in N 448.6
Formed: F-N in NF 291.8, C-H in FC(F)c1cccnc1S 397.1
ΔH = 944.5 - 688.9 = 255.6 kJ/mol

CCCC(=O)c1cccc(C(C)(C)C)c1 + ClCl → CCCC(=O)c1ccc(Cl)c(C(C)(C)C)c1 + Cl
Broken: C-H in CCCC(=O)c1cccc(C(C)(C)C)c1 466.1, Cl-Cl in ClCl 242.0
Formed: C-Cl in CCCC(=O)c1ccc(Cl)c(C(C)(C)C)c1 386.1, H-Cl in Cl 431.1
ΔH = 708.1 - 817.2 = -109.1 kJ/mol